Bond lengths and angles (calculated, isolated molecules, atoms numbered as in the SMILES, hydrogens last):

N#C[C@@]1([C@@](O)(F)OC[N+](=O)[O-])CO1:

| bond | length (Å) |
| --- | --- |
| N1#C2 | 1.155 |
| C2-C3 | 1.449 |
| C3-C4 | 1.522 |
| C4-O5 | 1.358 |
| C4-F6 | 1.372 |
| C4-O7 | 1.377 |
| O7-C8 | 1.381 |
| C8-N9 | 1.518 |
| N9=O10 | 1.218 |
| N9-O11 | 1.214 |
| C3-C12 | 1.461 |
| C12-O13 | 1.440 |
| O13-C3 | 1.422 |
| O5-H14 | 0.966 |
| C8-H15 | 1.084 |
| C8-H16 | 1.085 |
| C12-H17 | 1.081 |
| C12-H18 | 1.080 |

| angle | value (degrees) |
| --- | --- |
| N1-C2-C3 | 178.8 |
| C2-C3-C4 | 116.1 |
| C2-C3-C12 | 120.4 |
| C2-C3-O13 | 116.5 |
| C4-C3-C12 | 118.3 |
| C4-C3-O13 | 113.1 |
| C12-C3-O13 | 59.9 |
| C3-C4-O5 | 112.1 |
| C3-C4-F6 | 108.0 |
| C3-C4-O7 | 107.9 |
| O5-C4-F6 | 109.1 |
| O5-C4-O7 | 111.2 |
| F6-C4-O7 | 108.4 |
| C4-O7-C8 | 116.3 |

N#C[C@@]1([C@](O)(F)OC[N+](=O)[O-])CO1:

| bond | length (Å) |
| --- | --- |
| N1#C2 | 1.156 |
| C2-C3 | 1.451 |
| C3-C4 | 1.521 |
| C4-O5 | 1.359 |
| C4-F6 | 1.358 |
| C4-O7 | 1.391 |
| O7-C8 | 1.380 |
| C8-N9 | 1.520 |
| N9=O10 | 1.214 |
| N9-O11 | 1.220 |
| C3-C12 | 1.464 |
| C12-O13 | 1.432 |
| O13-C3 | 1.415 |
| O5-H14 | 0.969 |
| C8-H15 | 1.087 |
| C8-H16 | 1.083 |
| C12-H17 | 1.081 |
| C12-H18 | 1.080 |

| angle | value (degrees) |
| --- | --- |
| N1-C2-C3 | 178.9 |
| C2-C3-C4 | 115.5 |
| C2-C3-C12 | 120.0 |
| C2-C3-O13 | 116.3 |
| C4-C3-C12 | 119.0 |
| C4-C3-O13 | 114.2 |
| C12-C3-O13 | 59.6 |
| C3-C4-O5 | 113.3 |
| C3-C4-F6 | 108.4 |
| C3-C4-O7 | 106.2 |
| O5-C4-F6 | 106.1 |
| O5-C4-O7 | 113.5 |
| F6-C4-O7 | 109.2 |
| C4-O7-C8 | 115.8 |